Dissociation curves (calculated, gas phase, molecules kept rigid in the shapes that they have in contact, zero with the same shapes far apart, machine-learned potential, ±0.4 kJ/mol)

N#CCC(=O)Cl and ammonia, N, Cl···N

distance (Å): interaction energy (kJ/mol)
3.30: -20.4
3.50: -24.8
3.70: -25.9
3.90: -25.1
4.10: -23.2
4.40: -19.4
4.70: -15.6
5.20: -10.4
5.70: -7.0
6.70: -3.4
7.70: -1.8
9.70: -0.7

dimethyl sulfide, CSC and hydrogen, [H][H], S···H

2.55: -1.9
2.75: -4.2
2.95: -4.7
3.15: -4.4
3.35: -3.8
3.65: -2.8
3.95: -2.0
4.45: -1.1
4.95: -0.6
5.95: -0.2
6.95: -0.1
8.95: 0.0

methylammonium, C[NH3+] and nitromethane, C[N+](=O)[O-], H···O

1.39: -60.0
1.59: -87.4
1.79: -93.4
1.99: -90.1
2.19: -83.0
2.49: -71.2
2.79: -60.5
3.29: -46.8
3.79: -37.2
4.79: -25.2
5.79: -18.1
7.79: -10.6

CC#CC=C=O and hydrogen bromide, Br, C···Br

3.24: -7.9
3.44: -16.9
3.64: -19.0
3.84: -17.9
4.04: -15.6
4.34: -11.7
4.64: -8.5
5.14: -5.0
5.64: -2.9
6.64: -1.1
7.64: -0.5
9.64: -0.1

C#CC(=O)CF and N-methylacetamide, CNC(C)=O, C···O

2.47: -16.1
2.67: -27.5
2.87: -30.2
3.07: -28.7
3.27: -25.4
3.57: -19.9
3.87: -15.1
4.37: -9.4
4.87: -5.9
5.87: -2.6
6.87: -1.3
8.87: -0.5

CC#C[C@@H](O)Cl and aniline, Nc1ccccc1, H···N

1.49: -18.4
1.69: -43.1
1.89: -48.5
2.09: -45.5
2.29: -39.5
2.59: -29.9
2.89: -21.9
3.39: -12.9
3.89: -7.9
4.89: -3.5
5.89: -1.8
7.89: -0.7